Geometry (calculated, gas phase, Å, at the energy minimum)

CN[C@H]1CCC[C@H]([C@@H](C)c2cnoc2)CC[C@H]1N, C14H25N3O:

Rotational constants (GHz): 0.593, 0.272, 0.231

43
CN[C@H]1CCC[C@H]([C@@H](C)c2cnoc2)CC[C@H]1N
H -1.3542 -1.9423 -2.5150
H 0.8570 -0.9885 -2.2020
N 2.9227 1.9880 0.9164
H 2.7616 2.7493 1.5645
H 2.4243 0.2700 -0.8569
H -0.7493 -4.2618 -2.1505
C -0.0568 -3.4820 -1.8366
H -0.7480 2.9140 -0.1258
H 0.6951 -3.3553 -2.6153
H 0.3148 -1.1333 0.7872
C -0.8921 3.1003 2.4371
H -0.2426 2.2829 -2.3049
C 0.5120 1.6558 1.0286
C -1.7946 -3.0978 0.6060
H -1.3607 0.4080 -0.6596
C 0.1499 -0.9722 -1.3630
C 2.1281 -0.1564 0.0997
C -0.8040 -2.1717 -1.5979
C 0.2296 2.4421 -0.2446
H -1.2314 0.2633 -2.3927
C 0.1902 1.6335 -1.5424
O -2.8979 -2.9208 1.3525
C 1.8818 0.9799 1.0927
C -1.8218 -2.3186 -0.5047
C -0.6382 0.3393 -1.4775
H 1.3997 -2.1571 -0.1096
H 0.7024 2.0105 3.0041
H -3.5211 -0.9250 -1.0255
H -0.2501 0.8690 1.1242
H 3.0061 -0.6957 0.4640
N 0.4363 2.5528 2.1907
C 0.9749 -1.1530 -0.0839
H 0.4503 -3.8340 -0.9393
H -0.9224 3.5128 3.4435
H -1.0862 -3.8102 0.9905
C -3.0703 -1.6457 -0.3627
H 1.1997 1.4151 -1.8869
H -1.1058 3.9112 1.7448
N -3.7127 -1.9881 0.7223
H 1.9168 0.5206 2.0962
H 3.8333 1.5962 1.1179
H -1.6898 2.3513 2.3446
H 0.9636 3.2435 -0.3300

CN[C@H]1CCC[C@H]([C@H](CC(F)F)c2ccc(C)c(C(F)F)c2)N1, C17H24F4N2:

Rotational constants (GHz): 0.281, 0.188, 0.143

47
CN[C@H]1CCC[C@H]([C@H](CC(F)F)c2ccc(C)c(C(F)F)c2)N1
C 2.2361 -0.7706 -2.0497
F -3.8084 -0.5544 2.8852
C 1.5440 -2.4445 -0.4221
H 1.5478 -1.1119 3.2384
H 1.3041 -4.0913 0.9035
C -0.3797 0.0850 1.6299
H -0.0477 0.6472 2.5066
H 2.9438 -3.9135 0.2877
H 0.7400 2.5223 1.3580
H -0.4917 4.8771 -2.4514
H -3.0963 0.9171 1.7567
C -1.4663 0.8373 -0.5550
C 2.4515 -2.5753 1.9204
C -1.6321 -0.6953 2.0260
H 3.3000 -1.9250 1.7026
F -2.3428 0.9081 3.5921
C -0.9041 2.9654 -1.5837
N 2.6263 -1.5879 -0.9118
H 3.1205 -0.3102 -2.4843
H 3.4092 -2.1746 -1.1696
H -1.4078 -1.3733 2.8485
F -3.6776 2.1939 -2.6172
C 0.0796 2.2976 0.5299
C 0.7983 -0.8286 1.2430
C -2.5332 1.4580 -2.7327
N 0.4314 -1.6749 0.1100
C -1.0501 3.9748 -2.6892
F -2.9090 0.1542 -2.7373
H 0.4850 4.1487 -0.4673
C -2.7442 0.1999 2.4962
H 1.7165 -1.3376 -2.8349
H -2.1036 1.6811 -3.7085
C 1.2700 -1.7261 2.3792
H 0.0378 -1.1070 -0.6304
H -0.6672 3.5879 -3.6351
C -0.0630 3.2161 -0.5023
H 0.4541 -2.3840 2.6858
C 2.0807 -3.3623 0.6670
H 1.5773 0.0357 -1.7232
H 2.7571 -3.2587 2.7134
H 1.1271 -3.0467 -1.2422
H -2.0317 -0.0830 -0.6033
H 1.6340 -0.1629 0.9821
H -2.0926 4.2488 -2.8427
C -0.6187 1.0913 0.5237
H -1.9992 -1.3029 1.2002
C -1.6051 1.7549 -1.5924

CN[C@H]1CCC[C@H]([C@@H](CC(F)F)c2ccc(C)c(C(F)F)c2)N1, C17H24F4N2:

Rotational constants (GHz): 0.316, 0.145, 0.124

47
CN[C@H]1CCC[C@H]([C@@H](CC(F)F)c2ccc(C)c(C(F)F)c2)N1
H 4.0512 -0.0631 3.4926
F -3.6180 1.4880 2.4639
H 2.2770 2.9947 -1.3014
H 0.4763 1.2481 -1.3031
C 2.2825 2.1825 -0.5737
H 2.9110 1.3869 -0.9762
H -1.8224 1.7424 0.6763
C -1.5207 1.0857 1.4914
H -3.4794 -3.1407 -3.6627
H 1.3274 0.4725 2.6920
H 1.4629 -0.2689 0.3453
H -0.2771 -2.6516 0.6446
F -4.2737 -0.8106 -3.4133
C -0.8204 -2.1891 -0.1701
H 3.0553 2.0038 2.7922
C 2.8618 2.6698 0.7498
C -1.2637 -2.9747 -1.2289
H -1.8570 -3.1181 -4.3280
C -1.7806 -0.2714 -1.1999
C -0.5453 0.0077 1.0196
H -3.3127 -0.1731 1.4167
C -2.7685 0.4948 2.0837
H 0.2183 2.4731 -0.0537
H -2.3056 -4.3589 -3.1548
H -1.0591 -4.0373 -1.2237
C -2.2255 -1.0535 -2.2604
H 2.9340 -1.0939 2.5850
H 2.2925 3.5281 1.1098
C 0.8534 0.5712 0.7059
H 3.8979 2.9918 0.6256
H -0.4050 -0.6833 1.8579
H -1.0442 1.7031 2.2519
H 4.6032 0.8869 1.2327
F -2.4625 -0.2138 3.2093
N 1.4092 1.1392 1.9343
H -1.9993 0.7892 -1.2167
F -2.4367 -0.5961 -4.5696
C 2.7881 1.5827 1.8125
C 3.8444 -0.4992 2.5057
C -2.4324 -3.3130 -3.4243
H -3.0245 0.7175 -3.2016
N 3.6980 0.4936 1.4545
H 4.6529 -1.1804 2.2515
C -2.9877 -0.3613 -3.3464
C -1.9736 -2.4321 -2.2957
C -1.0691 -0.8205 -0.1325
C 0.8674 1.6512 -0.3680

CN[C@H]1CCC[C@@H]([C@H](CC(F)F)c2ccc(C)c(C(F)F)c2)N1, C17H24F4N2:

Rotational constants (GHz): 0.267, 0.168, 0.134

47
CN[C@H]1CCC[C@@H]([C@H](CC(F)F)c2ccc(C)c(C(F)F)c2)N1
H -3.3051 4.1826 -0.9816
H 2.4259 -4.6138 0.3818
H 2.4481 -3.6159 -1.8693
H 1.3256 1.0752 -1.0541
H 0.7377 1.3900 1.9133
H 2.3339 -0.3728 1.4216
H -3.8335 2.2122 -2.8815
H -3.4863 -0.6471 -0.9248
H -1.6051 -1.2292 0.5301
H 2.1403 -1.0359 -2.4449
H 3.7543 -1.6651 -2.1063
C -1.0183 0.1318 3.5804
C -0.8199 0.7713 0.6287
C 2.8869 -1.1742 -1.6577
C -1.7271 -0.2026 0.2118
C 0.3729 0.4461 1.5009
N 1.7851 -3.2945 -1.1773
H 3.6549 0.8358 -1.8511
H 3.0418 -2.2628 0.1860
H 0.4395 -1.2771 -0.5975
H -4.7291 0.8620 -2.1822
H 4.1092 0.0299 -0.3615
H -4.8478 2.4649 -1.4675
H 2.4243 1.7450 0.1480
F -1.4740 4.6768 -0.4119
C -2.0946 2.4095 -0.6298
C -2.2818 3.8246 -1.0892
C 2.1103 0.8174 -0.3367
C -3.0021 1.4308 -1.0543
C 1.5410 -0.1517 0.6968
F -1.9517 3.9403 -2.4098
H 0.9078 -0.6581 3.2764
H -0.3444 -1.4298 2.3174
H 0.7681 -4.0101 0.4910
F -1.2753 -0.7144 4.6156
C 1.5355 -4.3467 -0.2011
H 1.1726 -5.2355 -0.7125
N 1.1604 -1.4307 0.1028
H -0.3548 2.8623 0.5229
C -1.0296 2.0818 0.2000
C 2.2777 -2.0693 -0.5866
H -1.9647 0.3595 3.0919
C -4.1655 1.7617 -1.9476
C 3.2857 0.1745 -1.0671
C 0.0182 -0.4672 2.6738
F -0.5512 1.2915 4.1274
C -2.7960 0.1266 -0.6151

CN[C@H]1CCC[C@H]([C@@H](N)C(=O)C2CCCC2)C1, C14H26N2O:

Rotational constants (GHz): 0.583, 0.340, 0.252

43
CN[C@H]1CCC[C@H]([C@@H](N)C(=O)C2CCCC2)C1
H 0.5307 -0.1059 1.5700
C 0.9225 -1.0396 1.1613
C 2.6222 2.7665 -1.0483
H 0.2457 -2.8902 0.4118
N 1.7185 -1.6897 2.1956
H -1.4229 -0.3206 2.7289
C 2.0002 0.7120 -2.2072
C -1.1454 -2.3100 1.9406
C -3.3870 1.4599 -1.0121
H -0.5367 -2.6366 2.7815
C -2.8648 -0.6409 1.1611
H 1.6855 3.3256 -1.1064
H -1.7825 -3.1491 1.6467
H 1.1157 0.7551 -2.8423
H -0.4562 -1.1545 -1.2531
H 2.5615 -0.1779 -2.4831
H 2.6078 2.5656 -3.2328
H -1.7482 -2.2223 -0.7501
H -4.1990 1.3943 -0.2908
C -1.9648 -0.2467 -0.0042
H -3.8181 1.7605 -1.9647
H 0.5526 0.9534 -0.5961
H -3.5382 -1.4294 0.8132
H -2.6943 -1.4397 3.1576
C 2.4889 1.6596 -0.0077
H 3.4196 3.4725 -0.8207
O 2.5356 -1.5520 -0.5081
H -3.4843 0.2036 1.4659
C 1.7482 -0.7292 -0.0888
H -2.6993 2.2482 -0.6754
H 3.4689 1.2132 0.1789
H 2.2385 -2.4452 1.7612
H -2.1353 0.1896 -1.9701
H 2.0774 1.9942 0.9441
H 2.4117 -1.0444 2.5534
C 2.8575 1.9885 -2.3446
H -1.3256 0.5849 0.3435
N -2.7462 0.1629 -1.1635
H 3.9118 1.7198 -2.4169
C -0.2385 -1.9706 0.7557
C -2.0364 -1.1390 2.3413
C -1.0852 -1.4272 -0.3995
C 1.5879 0.6308 -0.7259

CN[C@H]1CCC[C@@H]([C@H](N)C(=O)C2CCCC2)C1, C14H26N2O:

Rotational constants (GHz): 0.665, 0.285, 0.223

43
CN[C@H]1CCC[C@@H]([C@H](N)C(=O)C2CCCC2)C1
H 0.3115 -1.1077 2.9421
O 0.2898 2.1839 0.3228
H 1.7095 0.3050 1.3120
C 1.1421 -2.8794 2.0826
H 2.2863 -2.1760 -0.3651
C 0.4587 1.5892 -0.7201
C -0.9078 3.3467 -1.9424
N 2.6769 1.0022 -1.2296
H -3.0479 3.8400 -1.9384
H -0.8039 3.8598 -2.8993
C -2.2917 -1.4571 2.6674
H -0.6628 -0.2053 0.8613
H -2.5253 2.7581 -0.6452
C -2.5949 1.7857 -2.5711
H 3.3495 0.2892 -1.4747
C 1.4561 -0.3975 0.5103
H -1.4632 -3.0599 1.7248
H -0.2010 -1.6754 -0.0006
H 3.0732 1.5426 -0.4701
N -1.2090 -2.4048 2.4545
C 2.5167 -2.3014 1.7715
C 0.0837 -0.9989 0.8169
H -2.0278 -0.8021 3.4976
H 3.2571 -3.1006 1.7162
H -3.1925 -2.0005 2.9458
C -2.3785 3.0164 -1.6960
H 1.0828 -0.2611 -1.6028
C 1.4157 0.3972 -0.7939
H 0.8701 -3.6058 1.3077
H -2.6406 2.0903 -3.6186
H -3.5096 1.2406 -2.3429
C -1.3364 0.9451 -2.3278
H -0.4749 3.9734 -1.1664
H -2.5280 -0.8251 1.8041
H 3.4987 -1.0833 0.2935
C 2.5072 -1.5030 0.4723
H 2.8232 -1.6433 2.5898
H 0.5586 1.9536 -2.7880
H -1.0845 0.3072 -3.1728
C 0.0738 -1.7970 2.1232
C -0.2103 1.9812 -2.0161
H 1.1454 -3.4127 3.0331
H -1.4961 0.2905 -1.4674